Electron affinities of radicals, calculated (isolated molecules, 298.15 K, ±1.9 kJ/mol):

radical,anion,electron affinity (kJ/mol)
C#C[C](N)C(=O)OC,C#C[C-](N)C(=O)OC,133
C#CC([NH])C(=O)OC,C#CC([NH-])C(=O)OC,146
[C]#CC(N)C(=O)OC,[C-]#CC(N)C(=O)OC,318